## Reaction thermochemistry (calculated, gas phase, 298.15 K, ±0.03 eV)

| reaction | type | reaction enthalpy (eV) | ΔG (eV) | log10 K |
| --- | --- | --- | --- | --- |
| CNC(C)c1conn1 + C -> CC + CNCc1conn1 | exchange of groups with methane | 0.250 | 0.204 | -3.5 |
| CNC(C)c1conn1 + O[N+](=O)[O-] -> CNC(C)c1nnoc1[N+](=O)[O-] + O | nitration of the aromatic ring with nitric acid | -0.804 | -0.736 | 12.4 |
| CNC(C)c1conn1 + ClCl -> CC(NCCl)c1conn1 + Cl | chlorination of a saturated carbon | -1.438 | -1.400 | 23.7 |
| CNC(C)c1conn1 + ClCl -> CNC(C)(Cl)c1conn1 + Cl | chlorination of a saturated carbon | -1.498 | -1.458 | 24.6 |
| N#CC(N)C(=O)NCN + C -> C#N + CC(N)C(=O)NCN | exchange of groups with methane | 0.137 | 0.123 | -2.1 |
| N#CC(N)C(=O)NCN + O -> NCNC(=O)C(N)C(N)=O | addition of water to the C≡N bond | -1.202 | -0.679 | 11.5 |
| N#CC(N)C(=O)NCN + C -> CC#N + NCNC(=O)CN | exchange of groups with methane | -0.080 | -0.141 | 2.4 |
| N#CC(N)C(=O)NCN + ClCl -> N#CC(N)C(=O)NC(N)Cl + Cl | chlorination of a saturated carbon | -1.336 | -1.315 | 22.2 |
| C#CC=CCC(=O)O + C=CC=C -> C#CC1CC=CCC1CC(=O)O | Diels-Alder reaction with 1,3-butadiene | -1.659 | -1.007 | 17.0 |
| C#CC=CCC(=O)O + C -> C#C + CC=CCC(=O)O | exchange of groups with methane | 0.376 | 0.364 | -6.1 |
| C#CC=CCC(=O)O + [H][H] -> C#CCCCC(=O)O | hydrogenation of the C=C bond | -1.207 | -0.816 | 13.8 |
| C#CC=CCC(=O)O + Cl -> C#CC(Cl)CCC(=O)O | addition of hydrogen chloride to the C=C bond | -0.459 | 0.022 | -0.4 |
| CC(=O)C=CON=O + Cl -> CC(=O)CC(Cl)ON=O | addition of hydrogen chloride to the C=C bond | -0.554 | -0.084 | 1.4 |
| CC(=O)C=CON=O + Cl -> CC(=O)C(Cl)CON=O | addition of hydrogen chloride to the C=C bond | -0.345 | 0.116 | -2.0 |
| CC(=O)C=CON=O + C -> C=CON=O + CC(C)=O | exchange of groups with methane | 0.245 | 0.159 | -2.7 |
| CC(=O)C=CON=O + CN -> CN=C(C)C=CON=O + O | imine formation with methylamine | -0.008 | 0.061 | -1.0 |